Computed positions (Å) and forces (eV/Å, ±0.009), one bond to hydrogen stretched or pressed. Atoms in the order of the SMILES, hydrogens last

molecule                           bond     relaxed length (Å)  length (Å)  force on H, away from its neighbour (eV/Å)  energy above the relaxed shape (eV)
CN(C)/C=C\C=C\c1ccc(F)cc1          C1–H17   1.087               0.956       6.486                                       0.373
CS(=O)(=O)C[C@@H](C#N)c1ccc(N)cc1  N13–H25  1.007               1.107       -3.363                                      0.189
COc1ccc([C@@H](CO)CCl)cc1          C8–H20   1.089               0.957       6.455                                       0.372
O=[N+]([O-])/C=C\CCO               C6–H11   1.091               0.960       6.337                                       0.365
CC#C/C(C)=C/Cc1ccccc1              C5–H18   1.089               0.959       6.389                                       0.368
CC(=O)N[C@@H]1CCC=C[C@@H]1C(N)=O   C9–H24   1.083               1.300       -4.095                                      0.545

CN(C)/C=C\C=C\c1ccc(F)cc1:

atom x y z Fx Fy Fz
C1 -3.028 0.083 -3.649 2.673 -5.419 1.210
N2 -1.826 0.309 -2.872 0.082 -0.114 0.005
C3 -1.010 -0.865 -2.676 0.024 0.027 0.040
C4 -1.907 1.282 -1.902 -0.029 -0.002 -0.024
C5 -1.257 1.450 -0.723 -0.002 0.006 -0.009
C6 -0.321 0.608 -0.013 0.010 0.020 0.017
C7 0.276 1.005 1.130 -0.003 -0.017 -0.032
C8 1.226 0.232 1.927 -0.003 -0.021 -0.001
C9 1.522 -1.116 1.680 -0.008 0.030 -0.006
C10 2.442 -1.806 2.454 -0.008 -0.020 -0.012
C11 3.073 -1.141 3.491 0.003 0.024 0.018
F12 3.966 -1.808 4.243 0.002 -0.003 0.002
C13 2.807 0.183 3.780 0.010 0.004 0.004
C14 1.881 0.858 2.993 0.022 -0.024 0.019
H15 -2.766 -0.389 -4.594 0.031 -0.087 0.016
H16 -3.748 -0.560 -3.127 0.067 -0.093 0.002
H17 -3.451 0.920 -3.835 -2.849 5.694 -1.239
H18 -1.388 -1.515 -1.877 -0.002 -0.001 -0.006
H19 -0.995 -1.435 -3.602 -0.005 0.000 -0.008
H20 0.010 -0.571 -2.440 0.002 -0.008 0.002
H21 -2.597 2.070 -2.181 0.006 -0.012 0.006
H22 -1.483 2.389 -0.233 -0.003 0.001 0.002
H23 -0.098 -0.376 -0.396 0.000 -0.005 0.004
H24 0.058 2.001 1.502 -0.005 0.010 0.002
H25 1.022 -1.641 0.877 0.000 -0.001 0.001
H26 2.671 -2.845 2.269 0.001 0.002 -0.003
H27 3.317 0.669 4.599 -0.013 -0.010 -0.013
H28 1.664 1.896 3.207 -0.004 0.016 -0.001

CS(=O)(=O)C[C@@H](C#N)c1ccc(N)cc1:

atom x y z Fx Fy Fz
C1 1.147 -1.962 0.924 0.033 0.008 -0.044
S2 -0.051 -2.779 -0.081 0.001 0.017 -0.028
O3 0.339 -2.652 -1.457 -0.005 -0.003 0.025
O4 -0.278 -4.073 0.489 -0.002 -0.014 0.007
C5 -1.571 -1.863 0.135 -0.031 0.002 -0.017
C6 -1.693 -0.635 -0.782 0.023 0.004 0.038
C7 -3.056 -0.107 -0.643 -0.081 0.022 0.007
N8 -4.129 0.298 -0.491 0.072 -0.023 -0.009
C9 -0.663 0.435 -0.490 -0.029 -0.011 0.008
C10 -0.731 1.196 0.676 0.005 -0.014 -0.004
C11 0.257 2.119 0.979 -0.035 -0.018 0.034
C12 1.339 2.310 0.114 -0.049 0.127 0.070
N13 2.363 3.193 0.445 -0.805 2.218 2.133
C14 1.400 1.556 -1.059 -0.024 -0.036 -0.017
C15 0.407 0.631 -1.356 0.039 0.028 0.003
H16 2.052 -2.557 0.819 -0.009 0.002 0.001
H17 1.309 -0.949 0.566 -0.011 -0.012 0.009
H18 0.808 -1.976 1.955 -0.007 -0.002 0.029
H19 -1.658 -1.595 1.187 0.000 -0.002 0.000
H20 -2.342 -2.600 -0.096 0.021 0.017 0.007
H21 -1.568 -0.974 -1.810 0.004 -0.008 -0.022
H22 -1.570 1.078 1.351 0.009 0.006 -0.005
H23 0.191 2.702 1.889 0.006 -0.004 -0.030
H24 2.890 3.539 -0.337 -0.001 0.123 -0.012
H25 2.069 4.006 1.136 0.852 -2.427 -2.168
H26 2.230 1.692 -1.740 0.019 0.004 -0.020
H27 0.482 0.039 -2.258 0.000 -0.001 0.006

COc1ccc([C@@H](CO)CCl)cc1:

atom x y z Fx Fy Fz
C1 3.038 -2.034 2.443 0.008 0.027 0.026
O2 2.552 -0.708 2.534 0.005 -0.021 -0.001
C3 1.616 -0.333 1.622 0.011 -0.035 -0.012
C4 1.161 0.981 1.724 -0.006 0.026 0.022
C5 0.212 1.454 0.835 0.007 0.001 0.005
C6 -0.307 0.641 -0.176 -0.002 -0.009 -0.031
C7 -1.356 1.182 -1.121 -0.143 -0.010 0.042
C8 -1.092 0.855 -2.594 -6.002 -0.650 1.166
O9 -1.417 -0.484 -2.942 -0.089 -0.072 -0.022
C10 -2.713 0.670 -0.660 0.028 0.024 0.004
Cl11 -4.046 1.238 -1.725 0.005 -0.009 0.015
C12 0.151 -0.671 -0.261 0.023 -0.001 0.005
C13 1.110 -1.162 0.625 -0.026 0.031 0.001
H14 3.518 -2.212 1.479 0.007 -0.003 -0.016
H15 3.771 -2.138 3.236 -0.009 -0.001 -0.006
H16 2.237 -2.760 2.589 -0.011 -0.005 -0.001
H17 1.566 1.611 2.503 0.000 -0.002 -0.006
H18 -0.129 2.478 0.922 -0.002 0.006 -0.003
H19 -1.357 2.272 -1.035 -0.001 0.014 0.008
H20 -0.159 0.965 -2.777 6.298 0.716 -1.221
H21 -1.648 1.550 -3.223 -0.098 0.012 0.023
H22 -2.360 -0.513 -3.117 -0.004 -0.023 0.008
H23 -2.944 1.019 0.341 -0.008 -0.002 -0.003
H24 -2.742 -0.415 -0.681 -0.001 0.001 -0.003
H25 -0.232 -1.319 -1.037 0.000 0.003 0.000
H26 1.446 -2.182 0.522 0.007 -0.016 0.000

O=[N+]([O-])/C=C\CCO:

atom x y z Fx Fy Fz
O1 0.827 -1.254 -1.433 -0.022 -0.034 0.008
N2 0.098 -2.015 -0.800 0.009 0.035 -0.005
O3 0.045 -3.222 -0.975 0.006 -0.004 -0.004
C4 -0.780 -1.486 0.231 0.002 0.022 -0.001
C5 -0.554 -0.359 0.903 -0.011 -0.049 -0.114
C6 0.568 0.617 0.767 -1.463 -2.001 -5.489
C7 0.160 1.826 -0.079 -0.025 -0.084 -0.121
O8 -0.320 1.467 -1.355 -0.021 0.066 0.004
H9 -1.600 -2.157 0.421 -0.006 -0.014 0.006
H10 -1.307 -0.129 1.647 -0.002 0.005 0.020
H11 0.809 0.932 1.641 1.572 2.099 5.769
H12 1.443 0.147 0.325 -0.048 -0.026 -0.087
H13 1.022 2.495 -0.155 -0.003 0.003 0.007
H14 -0.645 2.373 0.412 -0.002 0.003 0.002
H15 0.199 0.722 -1.671 0.015 -0.018 0.004

CC#C/C(C)=C/Cc1ccccc1:

atom x y z Fx Fy Fz
C1 -1.293 -3.454 3.732 0.030 0.021 -0.014
C2 -1.236 -2.264 2.889 -0.005 -0.012 0.014
C3 -1.187 -1.292 2.170 0.011 -0.013 0.012
C4 -1.135 -0.104 1.370 -0.076 -0.010 -0.123
C5 -1.216 1.186 2.140 -4.341 -0.094 -4.249
C6 -1.025 -0.214 0.034 -0.001 -0.010 0.028
C7 -0.953 0.901 -0.962 0.024 0.025 0.014
C8 0.359 0.919 -1.716 -0.036 -0.007 -0.023
C9 1.571 0.828 -1.032 -0.002 -0.003 0.035
C10 2.778 0.871 -1.718 0.005 0.000 -0.014
C11 2.791 1.001 -3.104 0.036 0.003 0.012
C12 1.589 1.086 -3.795 -0.041 0.001 -0.012
C13 0.382 1.044 -3.104 0.015 0.002 0.017
H14 -1.364 -4.352 3.122 0.000 -0.015 -0.004
H15 -0.399 -3.533 4.349 -0.010 0.001 -0.005
H16 -2.158 -3.421 4.391 -0.015 0.007 0.011
H17 -1.105 2.057 1.502 -0.074 -0.016 -0.045
H18 -0.532 1.209 2.812 4.575 0.141 4.457
H19 -2.173 1.254 2.657 -0.094 0.001 -0.082
H20 -0.963 -1.214 -0.379 0.006 -0.001 0.001
H21 -1.102 1.866 -0.479 -0.003 -0.014 0.000
H22 -1.764 0.788 -1.683 -0.011 -0.005 -0.017
H23 1.565 0.713 0.045 0.000 0.001 -0.014
H24 3.709 0.799 -1.173 0.004 0.002 0.001
H25 3.729 1.032 -3.639 -0.001 -0.003 0.004
H26 1.589 1.182 -4.872 0.002 0.000 -0.001
H27 -0.552 1.109 -3.647 0.002 -0.001 0.000

CC(=O)N[C@@H]1CCC=C[C@@H]1C(N)=O:

atom x y z Fx Fy Fz
C1 -3.801 -0.873 -0.217 0.016 0.003 0.012
C2 -2.648 -0.022 0.253 0.010 0.026 0.027
O3 -2.819 1.064 0.790 0.002 -0.040 -0.026
N4 -1.414 -0.539 0.045 -0.005 0.042 0.021
C5 -0.236 0.177 0.478 0.009 0.061 0.001
C6 0.139 1.322 -0.457 -0.014 -0.009 -0.004
C7 1.243 2.165 0.172 -0.059 -0.037 -0.017
C8 2.301 1.324 0.822 0.274 -0.127 0.158
C9 2.177 0.011 1.043 2.690 -1.780 1.641
C10 0.957 -0.778 0.652 0.128 -0.120 0.091
C11 1.153 -1.640 -0.596 0.054 -0.013 -0.017
N12 2.250 -1.388 -1.340 -0.004 0.020 0.007
O13 0.343 -2.504 -0.901 -0.033 -0.008 0.001
H14 -4.389 -0.298 -0.929 -0.009 0.001 -0.009
H15 -4.437 -1.094 0.637 -0.002 0.002 -0.001
H16 -3.480 -1.804 -0.679 -0.002 0.000 -0.005
H17 -1.289 -1.440 -0.390 0.007 -0.040 -0.014
H18 -0.458 0.606 1.458 -0.003 0.000 0.006
H19 0.469 0.909 -1.414 0.005 -0.001 0.000
H20 -0.746 1.927 -0.642 -0.005 0.007 -0.002
H21 1.699 2.820 -0.572 0.015 0.001 -0.003
H22 0.814 2.826 0.931 -0.001 0.000 0.010
H23 3.203 1.825 1.156 -0.041 -0.004 -0.020
H24 3.141 -0.636 1.627 -3.029 2.039 -1.855
H25 0.709 -1.489 1.441 -0.005 -0.003 -0.003
H26 2.885 -0.655 -1.089 0.011 -0.009 0.008
H27 2.392 -1.922 -2.178 -0.005 -0.008 -0.007